## Bond strengths, computed (gas phase, 298.15 K, some bonds left out, from a machine-learned potential, ±2 kJ/mol)

### C=CC1CC(=O)N(Cl)C1

bond  radicals formed                             bond dissociation enthalpy (kJ/mol)
C-H   [CH]=CC1CC(=O)N(Cl)C1 + hydrogen atom, [H]  467
C-H   C=[C]C1CC(=O)N(Cl)C1 + hydrogen atom, [H]   455
C-C   vinyl radical, [CH]=C + O=C1C[CH]CN1Cl      416
C-H   C=CC1[CH]C(=O)N(Cl)C1 + hydrogen atom, [H]  400
C-H   C=CC1[CH]N(Cl)C(=O)C1 + hydrogen atom, [H]  397
C-H   C=C[C]1CC(=O)N(Cl)C1 + hydrogen atom, [H]   351
Cl-N  C=CC1C[N]C(=O)C1 + chlorine atom, [Cl]      267

### CC(=O)OC(CO)C[N+](=O)[O-]

bond  radicals formed                                        bond dissociation enthalpy (kJ/mol)
O-H   CC(=O)OC(C[O])C[N+](=O)[O-] + hydrogen atom, [H]       445
C-O   acetyl radical, C[C]=O + [O]C(CO)C[N+](=O)[O-]         426
C-H   CC(=O)OC([CH][N+](=O)[O-])CO + hydrogen atom, [H]      418
C-H   [CH2]C(=O)OC(CO)C[N+](=O)[O-] + hydrogen atom, [H]     412
C-H   CC(=O)O[C](CO)C[N+](=O)[O-] + hydrogen atom, [H]       408
C-C   methyl radical, [CH3] + O=[C]OC(CO)C[N+](=O)[O-]       404
C-O   [CH2]C(C[N+](=O)[O-])OC(C)=O + hydroxyl radical, [OH]  399
C-H   CC(=O)OC([CH]O)C[N+](=O)[O-] + hydrogen atom, [H]      384
C-C   CC(=O)O[CH]CO + [CH2][N+](=O)[O-]                      374
C-O   CC([O])=O + O=[N+]([O-])C[CH]CO                        369
C-C   CC(=O)O[CH]C[N+](=O)[O-] + [CH2]O                      359
C-N   [CH2]C(CO)OC(C)=O + O=[N+][O-]                         255

### N#CCC(O)C(O)C(=O)O

bond  radicals formed                              bond dissociation enthalpy (kJ/mol)
C-C   [C]#N + [CH2]C(O)C(O)C(=O)O                  511
O-H   N#CCC(O)C(O)C([O])=O + hydrogen atom, [H]    474
O-H   N#CCC(O)C([O])C(=O)O + hydrogen atom, [H]    469
C-O   N#CCC(O)C(O)[C]=O + hydroxyl radical, [OH]   467
O-H   N#CCC([O])C(O)C(=O)O + hydrogen atom, [H]    459
C-O   N#CC[CH]C(O)C(=O)O + hydroxyl radical, [OH]  414
C-H   N#CC[C](O)C(O)C(=O)O + hydrogen atom, [H]    402
C-H   N#C[CH]C(O)C(O)C(=O)O + hydrogen atom, [H]   399
C-O   N#CCC(O)[CH]C(=O)O + hydroxyl radical, [OH]  389
C-C   N#CCC(O)[CH]O + O=[C]O                       376
C-H   N#CCC(O)[C](O)C(=O)O + hydrogen atom, [H]    364
C-C   [CH2]C#N + O=C(O)C(O)[CH]O                   337
C-C   N#CC[CH]O + O=C(O)[CH]O                      313

### O=C(O)CCC(C(=O)O)c1ccc([N+](=O)[O-])cc1

bond  radicals formed                                                  bond dissociation enthalpy (kJ/mol)
C-H   O=C(O)CCC(C(=O)O)c1c[c]c([N+](=O)[O-])cc1 + hydrogen atom, [H]   479
C-H   O=C(O)CCC(C(=O)O)c1[c]cc([N+](=O)[O-])cc1 + hydrogen atom, [H]   476
O-H   [O]C(=O)C(CCC(=O)O)c1ccc([N+](=O)[O-])cc1 + hydrogen atom, [H]   459
O-H   [O]C(=O)CCC(C(=O)O)c1ccc([N+](=O)[O-])cc1 + hydrogen atom, [H]   458
C-O   O=[C]C(CCC(=O)O)c1ccc([N+](=O)[O-])cc1 + hydroxyl radical, [OH]  457
C-O   O=[C]CCC(C(=O)O)c1ccc([N+](=O)[O-])cc1 + hydroxyl radical, [OH]  457
C-H   O=C(O)C[CH]C(C(=O)O)c1ccc([N+](=O)[O-])cc1 + hydrogen atom, [H]  416
C-C   O=C(O)[CH]CCC(=O)O + O=[N+]([O-])c1cc[c]cc1                      400
C-H   O=C(O)[CH]CC(C(=O)O)c1ccc([N+](=O)[O-])cc1 + hydrogen atom, [H]  394
C-C   O=[C]O + [CH2]CC(C(=O)O)c1ccc([N+](=O)[O-])cc1                   389
C-C   [CH2]C(=O)O + [CH2]C(C(=O)O)c1ccc([N+](=O)[O-])cc1               365
C-H   O=C(O)CC[C](C(=O)O)c1ccc([N+](=O)[O-])cc1 + hydrogen atom, [H]   358
C-C   O=C(O)CC[CH]c1ccc([N+](=O)[O-])cc1 + O=[C]O                      327
C-C   [CH2]CC(=O)O + O=C(O)[CH]c1ccc([N+](=O)[O-])cc1                  309

### O=C=C(C[SiH3])c1cccs1

bond  radicals formed                                bond dissociation enthalpy (kJ/mol)
C-H   O=C=C(C[SiH3])c1cc[c]s1 + hydrogen atom, [H]   490
C-H   O=C=C(C[SiH3])c1[c]ccs1 + hydrogen atom, [H]   484
C-H   O=C=C(C[SiH3])c1c[c]cs1 + hydrogen atom, [H]   483
C-C   O=C=[C]C[SiH3] + [c]1cccs1                     443
Si-H  O=C=C(C[SiH2])c1cccs1 + hydrogen atom, [H]     385
C-H   O=C=C([CH][SiH3])c1cccs1 + hydrogen atom, [H]  361
C-C   O=C=[C]c1cccs1 + [CH2][SiH3]                   316
C-Si  [CH2]C(=C=O)c1cccs1 + [SiH3]                   313

### CC(C)(C)CNC(=O)NCBr

bond  radicals formed                                 bond dissociation enthalpy (kJ/mol)
N-H   CC(C)(C)C[N]C(=O)NCBr + hydrogen atom, [H]      433
N-H   CC(C)(C)CNC(=O)[N]CBr + hydrogen atom, [H]      431
C-H   [CH2]C(C)(C)CNC(=O)NCBr + hydrogen atom, [H]    427
C-H   CC(C)(C)CNC(=O)N[CH]Br + hydrogen atom, [H]     406
C-N   CC(C)(C)C[NH] + O=[C]NCBr                       406
C-H   CC(C)(C)[CH]NC(=O)NCBr + hydrogen atom, [H]     399
C-N   CC(C)(C)CN[C]=O + [NH]CBr                       398
C-N   [CH2]C(C)(C)C + [NH]C(=O)NCBr                   394
C-N   CC(C)(C)CNC([NH])=O + [CH2]Br                   384
C-C   methyl radical, [CH3] + C[C](C)CNC(=O)NCBr      370
C-C   tert-butyl radical, C[C](C)C + [CH2]NC(=O)NCBr  346
C-Br  [CH2]NC(=O)NCC(C)(C)C + bromine atom, [Br]      277

### O=[N+]([O-])CSCCc1ccccc1

bond  radicals formed                                      bond dissociation enthalpy (kJ/mol)
C-H   O=[N+]([O-])CSCCc1cc[c]cc1 + hydrogen atom, [H]      473
C-H   O=[N+]([O-])CSCCc1c[c]ccc1 + hydrogen atom, [H]      472
C-H   O=[N+]([O-])CSCCc1[c]cccc1 + hydrogen atom, [H]      472
C-C   [CH2]CSC[N+](=O)[O-] + phenyl radical, [c]1ccccc1    431
C-H   O=[N+]([O-])CS[CH]Cc1ccccc1 + hydrogen atom, [H]     400
C-H   O=[N+]([O-])[CH]SCCc1ccccc1 + hydrogen atom, [H]     378
C-H   O=[N+]([O-])CSC[CH]c1ccccc1 + hydrogen atom, [H]     364
C-S   O=[N+]([O-])C[S] + [CH2]Cc1ccccc1                    327
C-S   [CH2][N+](=O)[O-] + [S]CCc1ccccc1                    309
C-C   [CH2]SC[N+](=O)[O-] + benzyl radical, [CH2]c1ccccc1  309
C-N   O=[N+][O-] + [CH2]SCCc1ccccc1                        223